Calculated geometry (gas phase, Å, at the energy minimum)

32
C12H15NO4
H 0.048 3.498 -2.128
C 2.458 -1.643 0.685
O 2.113 -3.577 2.848
C 1.513 0.549 0.324
C 1.469 -4.142 2.011
H -1.589 1.591 -2.514
C -0.993 0.836 0.229
H -2.732 2.556 0.226
H 1.442 -6.057 1.084
C 1.173 -2.164 0.757
C 1.098 -5.593 2.006
H 1.636 1.607 0.157
C -1.836 3.047 -0.135
H -0.935 -1.778 0.657
N -1.982 3.417 -1.490
H 3.311 -2.293 0.808
H 1.543 -6.080 2.865
C 0.059 -1.360 0.609
C 2.619 -0.281 0.469
H -1.589 3.920 0.462
O -2.111 0.378 0.219
O 0.954 -3.529 0.906
H 3.615 0.135 0.416
H -0.590 4.966 -1.362
C 0.232 0.005 0.391
H -1.092 4.537 -3.001
C -2.390 2.326 -2.359
H -3.245 1.813 -1.927
H 0.014 -5.688 2.039
C -0.837 4.135 -2.022
O -0.705 2.139 0.099
H -2.670 2.732 -3.329
SMILES: CC(=O)Oc1cccc(C(=O)OCN(C)C)c1

26
C10H11NO4
C -3.002 -4.003 0.555
H 3.202 2.902 1.716
H -3.269 -4.825 -0.098
H -2.291 -4.337 1.308
C -0.301 -0.301 0.515
H 0.172 -0.850 1.316
O 2.115 0.701 1.542
H 3.464 3.835 0.216
H 4.378 1.122 0.759
H -3.055 -0.385 -1.457
N 4.470 2.039 0.350
C 1.579 1.287 0.629
O 2.083 2.387 0.059
H 0.156 2.465 -1.392
H -1.994 1.671 -2.342
O -2.173 -2.925 -1.433
O -2.092 -1.845 0.553
C 0.293 0.857 0.017
C -1.518 1.122 -1.543
C -1.498 -0.728 -0.025
H 4.640 1.959 -0.641
H -3.881 -3.629 1.075
C -2.121 -0.029 -1.051
C -0.313 1.570 -1.014
C 3.345 2.845 0.641
C -2.389 -2.904 -0.255
SMILES: CC(=O)Oc1cccc(C(=O)OCN)c1